## Computed enthalpies of homolysis (gas phase, 298.15 K, some bonds left out, ±0.5 kcal/mol)

### Nc1ccc(C=CC(=O)CS)cc1

bond,radicals formed,enthalpy of homolysis (kcal/mol)
C-S,[CH2]C(=O)C=Cc1ccc(N)cc1 + [SH] (sulfanyl radical),68.3
C-C,Nc1ccc(C=C[C]=O)cc1 + [CH2]S,76.2
C-H,Nc1ccc(C=CC(=O)[CH]S)cc1 + [H] (hydrogen atom),80.7
S-H,Nc1ccc(C=CC(=O)C[S])cc1 + [H] (hydrogen atom),87.4
N-H,[NH]c1ccc(C=CC(=O)CS)cc1 + [H] (hydrogen atom),89.6
C-C,[CH]=Cc1ccc(N)cc1 + O=[C]CS,98.4
C-H,Nc1ccc([C]=CC(=O)CS)cc1 + [H] (hydrogen atom),103.1
C-N,[NH2] (amino radical) + O=C(C=Cc1cc[c]cc1)CS,105.4
C-H,Nc1ccc(C=[C]C(=O)CS)cc1 + [H] (hydrogen atom),111.2
C-H,Nc1c[c]c(C=CC(=O)CS)cc1 + [H] (hydrogen atom),112.1
C-H,Nc1[c]cc(C=CC(=O)CS)cc1 + [H] (hydrogen atom),113.5
C-C,Nc1cc[c]cc1 + [CH]=CC(=O)CS,119.8

### CS(=O)(=O)CN=CCN

bond,radicals formed,enthalpy of homolysis (kcal/mol)
C-S,C[S](=O)=O + [CH2]N=CCN,60.6
C-S,[CH3] (methyl radical) + NCC=NC[S](=O)=O,72.8
C-H,CS(=O)(=O)CN=C[CH]N + [H] (hydrogen atom),74.1
C-N,[CH2]C=NCS(C)(=O)=O + [NH2] (amino radical),74.8
C-N,[CH2]S(C)(=O)=O + [N]=CCN,78.1
C-C,[CH]=NCS(C)(=O)=O + [CH2]N,86.3
C-H,CS(=O)(=O)[CH]N=CCN + [H] (hydrogen atom),92.7
C-H,CS(=O)(=O)CN=[C]CN + [H] (hydrogen atom),98.8
N-H,CS(=O)(=O)CN=CC[NH] + [H] (hydrogen atom),100.7
C-H,[CH2]S(=O)(=O)CN=CCN + [H] (hydrogen atom),104.6

### Cc1cc(F)no1

bond,radicals formed,enthalpy of homolysis (kcal/mol)
C-H,[CH2]c1cc(F)no1 + [H] (hydrogen atom),90.5
C-C,[CH3] (methyl radical) + Fc1c[c]on1,113.4
C-H,Cc1[c]c(F)no1 + [H] (hydrogen atom),122.7
C-F,Cc1c[c]no1 + [F] (fluorine atom),127.4

### CPO

bond,radicals formed,enthalpy of homolysis (kcal/mol)
C-P,[CH3] (methyl radical) + O[PH],71.9
P-H,C[P]O + [H] (hydrogen atom),76.3
O-H,CP[O] + [H] (hydrogen atom),79.5
O-P,C[PH] + [OH] (hydroxyl radical),94.2
C-H,[CH2]PO + [H] (hydrogen atom),98.0

### O=C(O)C=C=Cc1ccc(Cl)cc1

bond,radicals formed,enthalpy of homolysis (kcal/mol)
C-C,O=[C]O + [CH]=C=Cc1ccc(Cl)cc1,76.1
C-H,O=C(O)C=C=[C]c1ccc(Cl)cc1 + [H] (hydrogen atom),84.5
C-H,O=C(O)[C]=C=Cc1ccc(Cl)cc1 + [H] (hydrogen atom),86.5
C-C,[CH]=C=CC(=O)O + Clc1cc[c]cc1,95.2
C-Cl,O=C(O)C=C=Cc1cc[c]cc1 + [Cl] (chlorine atom),97.1
C-O,O=[C]C=C=Cc1ccc(Cl)cc1 + [OH] (hydroxyl radical),108.8
C-H,O=C(O)C=C=Cc1[c]cc(Cl)cc1 + [H] (hydrogen atom),113.3
C-H,O=C(O)C=C=Cc1c[c]c(Cl)cc1 + [H] (hydrogen atom),114.6

### CN(C)CNS(=O)(=O)c1cccc(Cl)c1

bond,radicals formed,enthalpy of homolysis (kcal/mol)
N-S,CN(C)C[NH] + O=[S](=O)c1cccc(Cl)c1,75.5
C-N,C[N]C + [CH2]NS(=O)(=O)c1cccc(Cl)c1,78.1
C-N,[CH3] (methyl radical) + C[N]CNS(=O)(=O)c1cccc(Cl)c1,81.0
C-S,CN(C)CN[S](=O)=O + Clc1c[c]ccc1,84.4
C-N,[CH2]N(C)C + [NH]S(=O)(=O)c1cccc(Cl)c1,84.6
C-H,CN(C)[CH]NS(=O)(=O)c1cccc(Cl)c1 + [H] (hydrogen atom),91.1
C-H,[CH2]N(C)CNS(=O)(=O)c1cccc(Cl)c1 + [H] (hydrogen atom),92.6
C-Cl,CN(C)CNS(=O)(=O)c1c[c]ccc1 + [Cl] (chlorine atom),96.7
N-H,CN(C)C[N]S(=O)(=O)c1cccc(Cl)c1 + [H] (hydrogen atom),101.5
C-H,CN(C)CNS(=O)(=O)c1c[c]cc(Cl)c1 + [H] (hydrogen atom),113.3
C-H,CN(C)CNS(=O)(=O)c1cc[c]c(Cl)c1 + [H] (hydrogen atom),114.7
C-H,CN(C)CNS(=O)(=O)c1[c]c(Cl)ccc1 + [H] (hydrogen atom),114.9
C-H,CN(C)CNS(=O)(=O)c1[c]ccc(Cl)c1 + [H] (hydrogen atom),115.1

### CS(=O)(=O)C1CCCC(O)O1

bond,radicals formed,enthalpy of homolysis (kcal/mol)
C-S,C[S](=O)=O + OC1CCC[CH]O1,68.2
C-S,[CH3] (methyl radical) + O=[S](=O)C1CCCC(O)O1,71.6
C-H,CS(=O)(=O)[C]1CCCC(O)O1 + [H] (hydrogen atom),93.6
C-H,CS(=O)(=O)C1CCC[C](O)O1 + [H] (hydrogen atom),96.0
C-H,CS(=O)(=O)C1[CH]CCC(O)O1 + [H] (hydrogen atom),97.6
C-H,CS(=O)(=O)C1C[CH]CC(O)O1 + [H] (hydrogen atom),100.1
C-H,CS(=O)(=O)C1CC[CH]C(O)O1 + [H] (hydrogen atom),100.2
C-O,CS(=O)(=O)C1CCC[CH]O1 + [OH] (hydroxyl radical),100.2
C-H,[CH2]S(=O)(=O)C1CCCC(O)O1 + [H] (hydrogen atom),104.7
O-H,CS(=O)(=O)C1CCCC([O])O1 + [H] (hydrogen atom),105.2